# Proton affinities, computed (isolated molecules, 298.15 K, from a machine-learned potential, ±0.5 kcal/mol)

## CC(O)C(O)[N+](=O)[O-]

ion formed: atom | proton affinity (kcal/mol)
- CC([OH2+])C(O)[N+](=O)[O-]: O | 187.7
- CC(O)C([OH2+])[N+](=O)[O-]: O | 179.9

## CCC(O)C(O)COC

- CCC([OH2+])C(O)COC: O | 208.8
- CCC(O)C(O)C[OH+]C: O | 208.7
- CCC(O)C([OH2+])COC: O | 203.8

## CCC(O)C(O)P(C)C

- CCC(O)C(O)[PH+](C)C: P | 230.1
- CCC([OH2+])C(O)P(C)C: O | 201.1
- CCC(O)C([OH2+])P(C)C: O | 200.1

## CCC(O)C(O)SC

- CCC(O)C(O)[SH+]C: S | 204.0
- CCC([OH2+])C(O)SC: O | 197.5
- CCC(O)C([OH2+])SC: O | 195.5

## CCCC(O)CO

- CCCC([OH2+])CO: O | 196.8
- CCCC(O)C[OH2+]: O | 196.1

## CN(C)C(O)C(O)CF

- C[NH+](C)C(O)C(O)CF: N | 227.2

## CN(C)C(O)C(O)CO

- C[NH+](C)C(O)C(O)CO: N | 231.5

## CN(C)CC(O)CO

- C[NH+](C)CC(O)CO: N | 233.4